Relaxed molecules: calculated positions (Å); atoms in no particular order

{"atoms": ["H", "H", "C", "H", "C", "O", "C", "C", "H", "N", "H", "C", "C", "H", "H", "H", "C", "C", "C", "H", "C", "H", "O", "H"],
 "positions": [[-1.03, -2.35, 0.1], [1.77, -0.01, -1.08], [0.93, -1.45, 0.27], [-1.07, -0.62, 0.31], [1.67, -0.12, 0.0], [0.27, -1.51, -2.43], [0.99, -1.77, 1.7], [-0.53, -1.42, -0.18], [1.45, -2.24, -0.27], [1.04, -1.99, 2.83], [2.67, -0.18, 0.43], [0.96, 1.06, 0.55], [-2.01, -0.84, -2.19], [-1.26, 3.26, -0.09], [-2.8, -1.43, -1.73], [-0.27, 3.44, 2.45], [0.97, 1.68, 1.76], [-0.52, 2.68, 0.44], [-0.66, -1.28, -1.69], [1.58, 1.41, 2.6], [0.0, 2.73, 1.68], [-2.17, 0.2, -1.91], [0.05, 1.66, -0.27], [-2.05, -0.94, -3.27]]}

Bonds of each atom but hydrogen, with their lengths:
C3: C5 1.55, C7 1.47, C8 1.53, H9 1.09
C5: H2 1.09, C3 1.55, H11 1.09, C12 1.48
O6: C19 1.21
C7: C3 1.47, N10 1.15
C8: H1 1.09, C3 1.53, H4 1.08, C19 1.52
N10: C7 1.15
C12: C5 1.48, C17 1.36, O23 1.36
C13: H15 1.09, C19 1.51, H22 1.09, H24 1.09
C17: C12 1.36, H20 1.07, C21 1.43
C18: H14 1.08, C21 1.35, O23 1.37
C19: O6 1.21, C8 1.52, C13 1.51
C21: H16 1.08, C17 1.43, C18 1.35
O23: C12 1.36, C18 1.37

Double bond: O6=C19
Triple bond: C7#N10
Aromatic bonds: C12:C17, C12:O23, C17:C21, C18:C21, C18:O23

SMILES: CC(=O)C[C@H](C#N)Cc1ccco1

Atoms in the order of the SMILES: C13, C19, O6, C8, C3, C7, N10, C5, C12, C17, C21, C18, O23

---

{"atoms": ["C", "H", "H", "H", "H", "H", "H", "H", "C", "C", "H", "H", "C", "C", "H", "H", "H", "C"],
 "positions": [[1.84, -0.57, -1.33], [-0.41, 0.46, 3.01], [0.74, 1.05, 1.81], [-2.14, 0.18, 1.23], [-1.54, -1.32, -0.88], [2.57, -1.13, -0.74], [0.19, -0.62, 1.75], [0.48, -2.28, -1.55], [-0.89, 0.73, -0.44], [-0.12, 0.4, 1.96], [-1.71, 1.15, -1.04], [1.82, 0.45, -0.96], [0.5, -1.24, -1.26], [-1.27, 0.81, 1.04], [-1.57, 1.83, 1.27], [-0.02, 1.35, -0.62], [2.2, -0.56, -2.36], [-0.66, -0.68, -0.89]]}

Bonds of each atom but hydrogen, with their lengths:
C1: H6 1.09, H12 1.09, C13 1.50, H17 1.09
C9: H11 1.10, C14 1.53, H16 1.08, C18 1.50
C10: H2 1.09, H3 1.09, H7 1.09, C14 1.53
C13: C1 1.50, H8 1.08, C18 1.34
C14: H4 1.09, C9 1.53, C10 1.53, H15 1.09
C18: H5 1.09, C9 1.50, C13 1.34

Double bond: C13=C18

SMILES: C/C=C\CCC

Atoms in the order of the SMILES: C1, C13, C18, C9, C14, C10

---

{"atoms": ["H", "C", "O", "O", "C", "C", "C", "C", "C", "C", "H", "C", "H", "H", "C", "H", "C", "C", "H", "C", "H", "H", "C", "H", "C", "C", "H", "H", "H"],
 "positions": [[1.49, 4.71, -0.81], [-1.29, -0.28, 1.2], [-1.22, -1.54, -3.11], [-1.05, 1.1, -2.73], [-0.61, -1.06, -1.98], [1.42, 4.3, 0.19], [-0.09, 0.25, 0.7], [1.07, -0.69, 2.6], [1.09, 0.03, 1.41], [-1.3, -1.0, 2.38], [2.02, 0.42, 1.02], [-0.08, 1.01, -0.57], [0.84, 2.69, 1.41], [-2.23, -1.39, 2.76], [-0.63, 0.4, -1.83], [2.0, -0.86, 3.14], [-1.03, -2.87, -3.12], [0.9, 3.08, 0.4], [-0.13, -1.78, 4.01], [-0.32, -3.28, -2.04], [1.78, 4.91, 1.01], [0.36, 2.72, -1.67], [-0.04, -2.1, -1.29], [0.51, -2.03, -0.37], [0.39, 2.27, -0.68], [-0.12, -1.21, 3.09], [-2.21, -0.12, 0.65], [-1.47, -3.4, -3.95], [-0.02, -4.29, -1.81]]}

Bonds of each atom but hydrogen, with their lengths:
C2: C7 1.40, C10 1.38, H27 1.08
O3: C5 1.37, C17 1.34
O4: C15 1.22
C5: O3 1.37, C15 1.47, C23 1.37
C6: H1 1.08, C18 1.34, H21 1.08
C7: C2 1.40, C9 1.39, C12 1.48
C8: C9 1.39, H16 1.09, C26 1.39
C9: C7 1.39, C8 1.39, H11 1.08
C10: C2 1.38, H14 1.08, C26 1.39
C12: C7 1.48, C15 1.50, C25 1.35
C15: O4 1.22, C5 1.47, C12 1.50
C17: O3 1.34, C20 1.36, H28 1.08
C18: C6 1.34, H13 1.08, C25 1.44
C20: C17 1.36, C23 1.43, H29 1.08
C23: C5 1.37, C20 1.43, H24 1.07
C25: C12 1.35, C18 1.44, H22 1.09
C26: C8 1.39, C10 1.39, H19 1.08

Double bonds: O4=C15, C6=C18, C12=C25
Aromatic bonds: C2:C7, C2:C10, O3:C5, O3:C17, C5:C23, C7:C9, C8:C9, C8:C26, C10:C26, C17:C20, C20:C23

SMILES: C=C/C=C(/C(=O)c1ccco1)c1ccccc1

Atoms in the order of the SMILES: C6, C18, C25, C12, C15, O4, C5, C23, C20, C17, O3, C7, C9, C8, C26, C10, C2

---

{"atoms": ["H", "H", "C", "F", "O", "H", "H", "H", "C", "H", "O", "C", "H"],
 "positions": [[0.13, 0.28, -1.82], [1.31, -0.96, 0.63], [-0.41, -0.59, -1.44], [0.41, -1.7, -1.65], [0.28, 2.07, 0.9], [-1.4, 0.37, 0.17], [-1.31, -0.74, -2.02], [0.83, 2.52, 1.55], [-0.7, -0.46, 0.03], [-1.19, -1.37, 0.38], [1.19, 1.01, 0.51], [0.55, -0.21, 0.85], [0.32, -0.22, 1.92]]}

Bonds of each atom but hydrogen, with their lengths:
C3: H1 1.09, F4 1.40, H7 1.08, C9 1.50
F4: C3 1.40
O5: H8 0.96, O11 1.45
C9: C3 1.50, H6 1.09, H10 1.09, C12 1.52
O11: O5 1.45, C12 1.42
C12: H2 1.09, C9 1.52, O11 1.42, H13 1.09

SMILES: OOCCCF

Atoms in the order of the SMILES: O5, O11, C12, C9, C3, F4

---

{"atoms": ["H", "C", "C", "C", "C", "C", "H", "O", "H", "H", "H", "H", "H", "H", "C", "C", "C", "H", "H", "C", "H", "C", "H", "H", "H"],
 "positions": [[-0.34, 1.98, -3.32], [2.02, -0.36, 1.55], [-0.83, -2.4, 0.64], [-0.69, -3.37, 1.54], [-0.88, 0.06, 0.77], [0.0, -1.14, 0.59], [-1.17, 0.24, 1.8], [0.97, -1.21, 1.63], [3.18, 1.13, 0.71], [0.12, 2.95, -0.45], [-1.33, -4.24, 1.51], [0.52, -1.1, -0.37], [-2.04, 0.62, -2.18], [-0.51, -0.14, -1.89], [-1.36, 0.86, -0.19], [-1.09, 0.75, -1.65], [0.15, 2.94, -1.53], [-2.01, 1.67, 0.11], [0.07, -3.32, 2.3], [-0.4, 1.95, -2.24], [0.64, 3.77, -2.02], [2.28, 0.56, 0.62], [1.63, 0.78, -0.21], [-1.6, -2.45, -0.12], [2.69, -0.53, 2.38]]}

Bonds of each atom but hydrogen, with their lengths:
C2: O8 1.35, C22 1.33, H25 1.08
C3: C4 1.33, C6 1.51, H24 1.08
C4: C3 1.33, H11 1.08, H19 1.08
C5: C6 1.50, H7 1.09, C15 1.34
C6: C3 1.51, C5 1.50, O8 1.42, H12 1.09
O8: C2 1.35, C6 1.42
C15: C5 1.34, C16 1.49, H18 1.08
C16: H13 1.10, H14 1.09, C15 1.49, C20 1.50
C17: H10 1.08, C20 1.34, H21 1.08
C20: H1 1.08, C16 1.50, C17 1.34
C22: C2 1.33, H9 1.07, H23 1.08

Double bonds: C2=C22, C3=C4, C5=C15, C17=C20

SMILES: C=CC/C=C\[C@H](C=C)OC=C

Atoms in the order of the SMILES: C17, C20, C16, C15, C5, C6, C3, C4, O8, C2, C22

---

{"atoms": ["H", "N", "H", "H", "C", "H", "C", "C", "H", "C", "H", "H", "C", "C", "C", "C", "C", "H", "H", "F", "C", "C", "H", "H", "H", "C", "H", "C", "H"],
 "positions": [[5.54, -0.89, -0.23], [-5.49, 1.58, -0.37], [-0.71, -1.57, 2.01], [0.77, 0.0, -0.15], [-0.61, -0.87, 1.18], [-3.02, -1.24, 2.23], [4.77, -0.32, -0.74], [-3.1, 1.25, -0.7], [-1.01, 0.93, -0.87], [0.63, -0.69, 0.67], [5.73, -0.08, -2.64], [-6.32, 1.08, -0.11], [-1.91, 0.67, -0.32], [3.06, -1.25, 0.75], [-4.29, 0.95, -0.02], [-3.04, -0.54, 1.41], [5.25, 0.52, -1.87], [5.97, 1.27, -1.52], [-5.15, -0.21, 1.57], [4.2, 1.21, -2.47], [-1.84, -0.24, 0.74], [3.49, -0.41, -0.35], [1.61, -2.04, 2.03], [3.83, -1.83, 1.25], [-5.53, 1.9, -1.32], [-4.24, 0.04, 1.03], [2.75, 0.17, -0.88], [1.79, -1.37, 1.2], [-3.13, 1.96, -1.52]]}

Bonds of each atom but hydrogen, with their lengths:
N2: H12 1.00, C15 1.40, H25 1.00
C5: H3 1.09, C10 1.35, C21 1.45
C7: H1 1.09, C17 1.49, C22 1.34
C8: C13 1.38, C15 1.40, H29 1.09
C10: H4 1.08, C5 1.35, C28 1.45
C13: C8 1.38, H9 1.09, C21 1.40
C14: C22 1.45, H24 1.09, C28 1.35
C15: N2 1.40, C8 1.40, C26 1.39
C16: H6 1.08, C21 1.41, C26 1.39
C17: C7 1.49, H11 1.09, H18 1.10, F20 1.39
F20: C17 1.39
C21: C5 1.45, C13 1.40, C16 1.41
C22: C7 1.34, C14 1.45, H27 1.08
C26: C15 1.39, C16 1.39, H19 1.09
C28: C10 1.45, C14 1.35, H23 1.08

Double bonds: C5=C10, C7=C22, C14=C28
Aromatic bonds: C8:C13, C8:C15, C13:C21, C15:C26, C16:C21, C16:C26

SMILES: Nc1ccc(/C=C/C=C\C=C\CF)cc1

Atoms in the order of the SMILES: N2, C15, C26, C16, C21, C5, C10, C28, C14, C22, C7, C17, F20, C13, C8

---

{"atoms": ["H", "H", "C", "H", "C", "N", "C", "H", "H", "O", "H", "C", "C", "H", "C", "O", "H", "C", "H", "C", "C", "H", "H", "C", "C", "C", "C"],
 "positions": [[-1.1, 1.5, 1.0], [3.23, 3.87, 0.68], [-1.24, -1.61, -2.4], [-1.9, -3.66, -0.64], [0.26, -0.88, 0.95], [-1.61, -2.75, -3.07], [1.1, 4.03, 0.48], [-1.31, -3.64, -2.73], [-1.19, -3.84, 1.72], [1.06, 0.03, 1.59], [-1.73, -2.64, -4.06], [-0.12, 3.36, 0.57], [2.28, 3.35, 0.74], [3.16, 1.46, 1.29], [-1.26, -2.89, -0.21], [-1.24, -0.52, -2.93], [1.12, 5.08, 0.21], [-0.16, 2.02, 0.92], [0.18, 0.07, -0.98], [-0.12, -1.99, 1.71], [-0.11, -0.78, -0.38], [-1.04, 3.89, 0.37], [0.19, -2.04, 2.75], [1.04, 1.35, 1.17], [-0.87, -1.79, -0.96], [-0.88, -2.99, 1.13], [2.26, 2.01, 1.08]]}

Bonds of each atom but hydrogen, with their lengths:
C3: N6 1.37, O16 1.21, C25 1.50
C5: O10 1.37, C20 1.40, C21 1.38
N6: C3 1.37, H8 1.00, H11 1.00
C7: C12 1.39, C13 1.39, H17 1.08
O10: C5 1.37, C24 1.39
C12: C7 1.39, C18 1.39, H22 1.08
C13: H2 1.08, C7 1.39, C27 1.38
C15: H4 1.09, C25 1.39, C26 1.40
O16: C3 1.21
C18: H1 1.08, C12 1.39, C24 1.40
C20: C5 1.40, H23 1.09, C26 1.38
C21: C5 1.38, H19 1.08, C25 1.39
C24: O10 1.39, C18 1.40, C27 1.39
C25: C3 1.50, C15 1.39, C21 1.39
C26: H9 1.08, C15 1.40, C20 1.38
C27: C13 1.38, H14 1.08, C24 1.39

Double bond: C3=O16
Aromatic bonds: C5:C20, C5:C21, C7:C12, C7:C13, C12:C18, C13:C27, C15:C25, C15:C26, C18:C24, C20:C26, C21:C25, C24:C27

SMILES: NC(=O)c1cccc(Oc2ccccc2)c1

Atoms in the order of the SMILES: N6, C3, O16, C25, C15, C26, C20, C5, O10, C24, C27, C13, C7, C12, C18, C21

---

{"atoms": ["H", "H", "C", "C", "C", "H", "H", "H", "H", "H", "C", "H", "S", "O", "O", "C", "H", "C", "H", "Br", "H"],
 "positions": [[2.55, -3.28, -0.05], [1.21, 1.65, -0.78], [0.29, 1.07, -0.73], [0.52, -0.14, 0.15], [-0.87, 1.94, -0.25], [-0.94, 2.8, -0.92], [-2.53, 1.22, 1.82], [-0.67, 2.32, 0.75], [2.42, -2.22, 1.39], [-3.8, 0.36, 0.79], [-2.17, 1.2, -0.25], [0.96, -3.01, 0.7], [1.71, -1.22, -0.64], [2.96, -0.53, -0.77], [1.04, -1.72, -1.8], [1.93, -2.57, 0.48], [-0.39, -0.72, 0.29], [-2.87, 0.91, 0.85], [-2.54, 0.86, -1.22], [1.12, 0.37, 1.93], [0.08, 0.7, -1.74]]}

Bonds of each atom but hydrogen, with their lengths:
C3: H2 1.09, C4 1.51, C5 1.53, H21 1.10
C4: C3 1.51, S13 1.79, H17 1.09, Br20 1.95
C5: C3 1.53, H6 1.09, H8 1.09, C11 1.50
C11: C5 1.50, C18 1.34, H19 1.09
S13: C4 1.79, O14 1.43, O15 1.43, C16 1.77
O14: S13 1.43
O15: S13 1.43
C16: H1 1.08, H9 1.09, H12 1.09, S13 1.77
C18: H7 1.07, H10 1.08, C11 1.34
Br20: C4 1.95

Double bonds: C11=C18, S13=O14, S13=O15

SMILES: C=CCC[C@H](Br)S(C)(=O)=O

Atoms in the order of the SMILES: C18, C11, C5, C3, C4, Br20, S13, C16, O14, O15